Reaction enthalpies from bond strengths, computed (gas phase, 298.15 K, bond dissociation enthalpies in kJ/mol, from a machine-learned potential, ±2 kJ/mol)

CC(=O)c1cc2cccc(Br)c2[nH]1 + [H][H] -> CC(=O)c1cc2ccccc2[nH]1 + Br
Broken: C-Br in CC(=O)c1cc2cccc(Br)c2[nH]1 352, H-H in [H][H] 435
Formed: C-H in CC(=O)c1cc2ccccc2[nH]1 477, Br-H in Br 365
ΔH = 787 - 842 = -55 kJ/mol

CC(=O)c1cc2cccc(C(C)(C)C)c2[nH]1 + OO -> CC(=O)O + CC(C)(C)c1cccc2cc(O)[nH]c12
Broken: C-C in CC(=O)c1cc2cccc(C(C)(C)C)c2[nH]1 458, O-O in OO 210
Formed: C-O in CC(=O)O 457, C-O in CC(C)(C)c1cccc2cc(O)[nH]c12 490
ΔH = 668 - 947 = -279 kJ/mol

CC(=O)c1cc2cccc(C(N)=O)c2[nH]1 + [H][H] -> C + NC(=O)c1cccc2cc(C=O)[nH]c12
Broken: C-C in CC(=O)c1cc2cccc(C(N)=O)c2[nH]1 365, H-H in [H][H] 435
Formed: C-H in C 438, C-H in NC(=O)c1cccc2cc(C=O)[nH]c12 385
ΔH = 800 - 823 = -23 kJ/mol

CC(=O)c1cc2cccc(C)c2[nH]1 + Cl -> CC(=O)c1cc2c(Cl)ccc(C)c2[nH]1 + [H][H]
Broken: C-H in CC(=O)c1cc2cccc(C)c2[nH]1 475, Cl-H in Cl 431
Formed: C-Cl in CC(=O)c1cc2c(Cl)ccc(C)c2[nH]1 412, H-H in [H][H] 435
ΔH = 906 - 847 = 59 kJ/mol